**Vibrations of N#Cc1ccc(C[P@@H]B(O)O)cc1, C8H9BNO2P, calculated (gas phase, harmonic)**

Frequencies (harmonic, cm-1): 21, 29, 61, 77, 104, 155, 161, 259, 289, 338, 368, 406, 412, 472, 490, 516, 548, 557, 592, 624, 637, 657, 715, 728, 759, 774, 837, 849, 858, 948, 972, 987, 1003, 1026, 1040, 1122, 1163, 1199, 1217, 1225, 1258, 1289, 1317, 1347, 1411, 1444, 1470, 1546, 1610, 1658, 2280, 2435, 3049, 3099, 3180, 3185, 3208, 3209, 3824, 3886
Zero-point energy: 424 kJ/mol
Entropy at 298.15 K (vibrations below 60 cm^-1 counted as 60): 477.2 J/(mol K)
Rotational constants (GHz): 1.307, 0.376, 0.342